Geometry and vibrations of CC(C)(C)C[C@@H](C=O)CF, C8H15FO, computed (isolated molecules, Å, at the energy minimum)

Harmonic vibrations (cm^-1): 20, 57, 80, 111, 166, 219, 230, 250, 278, 299, 306, 333, 356, 400, 410, 467, 531, 665, 762, 849, 899, 922, 945, 951, 959, 962, 1028, 1044, 1058, 1089, 1120, 1141, 1208, 1241, 1265, 1288, 1300, 1323, 1378, 1397, 1403, 1405, 1417, 1424, 1433, 1482, 1488, 1492, 1493, 1515, 1515, 1521, 1524, 1777, 2964, 3018, 3024, 3024, 3029, 3054, 3060, 3081, 3094, 3099, 3103, 3104, 3107, 3116, 3118
Zero-point energy: 137.5 kcal/mol
Entropy at 298.15 K (vibrations below 60 cm^-1 counted as 60): 449.2 J/(mol K)
Rotational constants (GHz): 1.975, 0.787, 0.669

25
CC(C)(C)C[C@@H](C=O)CF C8H15FO
F 1.9379 -1.1031 -3.1171
H 1.4475 -0.4252 2.0771
H 0.6193 -1.4268 -0.8858
C -0.5441 1.4309 1.9261
C -0.3581 0.1964 1.0463
H -0.1426 1.4932 -0.6647
C -0.6392 -0.4463 -2.2840
C 0.3789 0.6402 -0.2269
H -0.7778 -1.3857 -2.8424
H 0.6285 -1.7441 1.2344
H 1.7525 0.8253 -2.5796
H -2.3335 0.3163 0.1486
C 1.7927 -0.1581 -2.1100
C 0.5261 -0.4251 -1.3115
H -0.0365 -1.1164 2.7358
H 2.6687 -0.2207 -1.4660
H -1.6430 -1.3083 0.1291
C -1.7281 -0.3910 0.7151
H 1.3726 0.9918 0.0685
C 0.4704 -0.8331 1.8125
H -1.1506 2.1813 1.4178
H -2.2589 -0.6414 1.6345
H 0.4187 1.8821 2.1714
O -1.3604 0.4994 -2.4899
H -1.0412 1.1683 2.8607